Geometry and vibrations of C(=N\C1CCCC1)/[C@H]1CCCNC1, C11H20N2 (calculated, gas phase, Å, at the energy minimum)

Vibrational wavenumbers, cm⁻¹: 6, 21, 63, 100, 115, 207, 222, 258, 278, 356, 368, 426, 443, 448, 505, 539, 588, 668, 710, 787, 806, 836, 857, 877, 884, 887, 915, 926, 929, 935, 953, 980, 1022, 1027, 1038, 1051, 1060, 1076, 1112, 1115, 1152, 1161, 1192, 1198, 1205, 1222, 1238, 1259, 1264, 1312, 1314, 1316, 1323, 1340, 1348, 1351, 1357, 1363, 1370, 1381, 1396, 1416, 1427, 1480, 1484, 1485, 1488, 1492, 1496, 1504, 1513, 1515, 1722, 2927, 2942, 2980, 2987, 3010, 3030, 3040, 3043, 3050, 3050, 3061, 3065, 3082, 3099, 3101, 3104, 3108, 3110, 3116, 3538
Zero-point energy: 8.240 eV
Entropy at 298.15 K (vibrations below 60 cm^-1 counted as 60): 462.5 J/(mol K)
Rotational constants (GHz): 1.694, 0.390, 0.376

33
C11H20N2
C 0.606 1.095 -0.076
N 0.677 -0.116 -0.438
C 1.787 -0.905 0.077
C 2.534 -1.564 -1.094
C 1.881 -2.935 -1.241
C 1.702 -3.367 0.213
C 1.234 -2.085 0.915
C -0.466 2.035 -0.556
C -1.687 1.312 -1.123
C -2.495 0.642 -0.015
C -2.811 1.629 1.097
N -1.567 2.200 1.605
C -0.886 2.970 0.574
H 1.354 1.529 0.602
H 2.459 -0.275 0.671
H 2.483 -0.950 -1.992
H 3.585 -1.687 -0.824
H 2.475 -3.632 -1.829
H 0.906 -2.827 -1.719
H 1.001 -4.191 0.336
H 2.665 -3.689 0.616
H 0.146 -2.024 0.909
H 1.560 -2.029 1.952
H -0.015 2.650 -1.344
H -2.315 2.049 -1.633
H -1.369 0.575 -1.858
H -1.923 -0.187 0.400
H -3.423 0.237 -0.421
H -3.483 2.411 0.707
H -3.323 1.129 1.919
H -1.758 2.789 2.403
H -1.526 3.762 0.155
H -0.009 3.448 1.013